**Enthalpies of homolysis (calculated, isolated molecules, 298.15 K, machine-learned potential, ±1.9 kJ/mol)**

CS(=O)C(CN)CCF:

bond,radicals formed,enthalpy of homolysis (kJ/mol)
C-S,[CH3] + NCC(CCF)[S]=O,228
C-S,C[S]=O + NC[CH]CCF,229
C-C,CS(=O)[CH]CCF + [CH2]N,340
C-N,[CH2]C(CCF)S(C)=O + [NH2],356
C-C,CS(=O)[CH]CN + [CH2]CF,372
C-C,[CH2]C(CN)S(C)=O + [CH2]F,379
C-F,[CH2]CC(CN)S(C)=O + [F],476
C-H,[CH2]S(=O)C(CN)CCF + [H],424
C-H,CS(=O)[C](CN)CCF + [H],405
C-H,CS(=O)C([CH]N)CCF + [H],374
N-H,CS(=O)C(C[NH])CCF + [H],426
C-H,CS(=O)C([CH]CF)CN + [H],414
C-H,CS(=O)C(CN)C[CH]F + [H],421

CSCC(CN)[N+](=O)[O-]:

bond,radicals formed,enthalpy of homolysis (kJ/mol)
C-S,[CH3] + NCC(C[S])[N+](=O)[O-],311
C-S,C[S] + [CH2]C(CN)[N+](=O)[O-],306
C-C,[CH2]SC + NC[CH][N+](=O)[O-],334
C-C,CSC[CH][N+](=O)[O-] + [CH2]N,333
C-N,[CH2]C(CSC)[N+](=O)[O-] + [NH2],366
C-H,[CH2]SCC(CN)[N+](=O)[O-] + [H],392
C-H,CS[CH]C(CN)[N+](=O)[O-] + [H],384
C-H,CSC[C](CN)[N+](=O)[O-] + [H],392
C-H,CSCC([CH]N)[N+](=O)[O-] + [H],380
N-H,CSCC(C[NH])[N+](=O)[O-] + [H],423
C-N,CSC[CH]CN + O=[N+][O-],258

CSCC(O)CN:

bond,radicals formed,enthalpy of homolysis (kJ/mol)
C-S,[CH3] + NCC(O)C[S],302
C-S,C[S] + [CH2]C(O)CN,308
C-C,[CH2]SC + NC[CH]O,327
C-O,CSC[CH]CN + [OH],406
C-C,CSC[CH]O + [CH2]N,330
C-N,[CH2]C(O)CSC + [NH2],365
C-H,[CH2]SCC(O)CN + [H],393
C-H,CS[CH]C(O)CN + [H],393
C-H,CSC[C](O)CN + [H],380
O-H,CSCC([O])CN + [H],448
C-H,CSCC(O)[CH]N + [H],390
N-H,CSCC(O)C[NH] + [H],418

CSCCCN:

bond,radicals formed,enthalpy of homolysis (kJ/mol)
C-S,[CH3] + NCCC[S],304
C-S,C[S] + [CH2]CCN,306
C-C,[CH2]SC + [CH2]CN,343
C-C,[CH2]CSC + [CH2]N,340
C-N,[CH2]CCSC + [NH2],359
C-H,[CH2]SCCCN + [H],389
C-H,CS[CH]CCN + [H],385
C-H,CSC[CH]CN + [H],410
C-H,CSCC[CH]N + [H],385
N-H,CSCCC[NH] + [H],415

NCC(Br)CF:

bond,radicals formed,enthalpy of homolysis (kJ/mol)
C-N,[NH2] + [CH2]C(Br)CF,356
C-C,[CH2]N + FC[CH]Br,352
C-Br,NC[CH]CF + [Br],302
C-C,NC[CH]Br + [CH2]F,382
C-F,[CH2]C(Br)CN + [F],460
N-H,[NH]CC(Br)CF + [H],424
C-H,N[CH]C(Br)CF + [H],363
C-H,NC[C](Br)CF + [H],416
C-H,NCC(Br)[CH]F + [H],407

NCC(CCF)[N+](=O)[O-]:

bond,radicals formed,enthalpy of homolysis (kJ/mol)
C-N,[NH2] + [CH2]C(CCF)[N+](=O)[O-],364
C-C,[CH2]N + O=[N+]([O-])[CH]CCF,339
C-C,NC[CH][N+](=O)[O-] + [CH2]CF,369
C-C,[CH2]C(CN)[N+](=O)[O-] + [CH2]F,386
C-F,[CH2]CC(CN)[N+](=O)[O-] + [F],470
N-H,[NH]CC(CCF)[N+](=O)[O-] + [H],422
C-H,N[CH]C(CCF)[N+](=O)[O-] + [H],376
C-H,NC[C](CCF)[N+](=O)[O-] + [H],394
C-H,NCC([CH]CF)[N+](=O)[O-] + [H],421
C-H,NCC(C[CH]F)[N+](=O)[O-] + [H],417
C-N,NC[CH]CCF + O=[N+][O-],263

NCC(CCl)C(=O)O:

bond,radicals formed,enthalpy of homolysis (kJ/mol)
C-N,[NH2] + [CH2]C(CCl)C(=O)O,371
C-C,[CH2]N + O=C(O)[CH]CCl,331
C-C,NC[CH]C(=O)O + [CH2]Cl,349
C-Cl,[CH2]C(CN)C(=O)O + [Cl],356
C-C,NC[CH]CCl + O=[C]O,383
C-O,NCC([C]=O)CCl + [OH],463
N-H,[NH]CC(CCl)C(=O)O + [H],423
C-H,N[CH]C(CCl)C(=O)O + [H],394
C-H,NC[C](CCl)C(=O)O + [H],389
C-H,NCC([CH]Cl)C(=O)O + [H],411
O-H,NCC(CCl)C([O])=O + [H],465

NCC(CN)CN:

bond,radicals formed,enthalpy of homolysis (kJ/mol)
C-N,[NH2] + [CH2]C(CN)CN,358
C-C,[CH2]N + NC[CH]CN,342
N-H,[NH]CC(CN)CN + [H],418
C-H,N[CH]C(CN)CN + [H],384
C-H,NC[C](CN)CN + [H],410